Calculated bond lengths and angles (isolated molecules, atoms numbered as in the SMILES, hydrogens last)

**C=C(F)[C@@]12[C@@H](CCN1CCO)NC[C@@]2(O)/C=N/O**

bond: length (Å)
C1=C2: 1.324
C2-F3: 1.363
C2-C4: 1.500
C4-C5: 1.576
C5-C6: 1.535
C6-C7: 1.516
C7-N8: 1.462
N8-C9: 1.456
C9-C10: 1.519
C10-O11: 1.420
C5-N12: 1.464
N12-C13: 1.458
C13-C14: 1.537
C14-O15: 1.415
C14-C16: 1.491
C16=N17: 1.272
N17-O18: 1.402
N8-C4: 1.477
C14-C4: 1.562

angle: value (degrees)
C1-C2-F3: 117.8
C1-C2-C4: 132.1
F3-C2-C4: 109.9
C2-C4-C5: 112.1
C2-C4-N8: 111.2
C2-C4-C14: 116.1
C5-C4-N8: 103.9
C5-C4-C14: 102.6
N8-C4-C14: 109.9
C4-C5-C6: 105.1
C4-C5-N12: 107.6
C6-C5-N12: 111.5
C5-C6-C7: 105.2
C6-C7-N8: 103.4

**C=C(F)[C@@]12[C@@H](CCN1CCO)NC[C@]2(O)/C=N/O**

bond: length (Å)
C1=C2: 1.328
C2-F3: 1.355
C2-C4: 1.504
C4-C5: 1.568
C5-C6: 1.535
C6-C7: 1.514
C7-N8: 1.458
N8-C9: 1.461
C9-C10: 1.515
C10-O11: 1.412
C5-N12: 1.467
N12-C13: 1.454
C13-C14: 1.539
C14-O15: 1.404
C14-C16: 1.501
C16=N17: 1.269
N17-O18: 1.394
N8-C4: 1.469
C14-C4: 1.569

angle: value (degrees)
C1-C2-F3: 117.6
C1-C2-C4: 129.6
F3-C2-C4: 112.6
C2-C4-C5: 113.2
C2-C4-N8: 112.2
C2-C4-C14: 114.2
C5-C4-N8: 103.6
C5-C4-C14: 103.6
N8-C4-C14: 109.2
C4-C5-C6: 104.9
C4-C5-N12: 108.0
C6-C5-N12: 112.1
C5-C6-C7: 104.0
C6-C7-N8: 102.6